A relaxed molecule, calculated positions (Å). Atoms in no particular order

31
C14H14N2O
H 0.737 2.450 0.456
H -0.076 -2.510 -2.970
C -1.043 -0.927 3.386
H 3.383 1.152 1.319
H -0.874 -1.430 4.327
N -4.305 -0.952 4.668
H -0.273 -1.713 -0.754
H 1.006 -1.009 2.772
C -3.423 -0.756 3.943
C 1.450 1.658 0.657
C 0.896 -0.793 -3.896
N 0.583 0.169 -1.018
H -3.562 0.443 1.570
H 0.538 0.847 -5.342
C 0.445 0.541 -4.307
C -1.505 0.361 0.959
H 1.231 0.634 -1.639
O 1.691 0.379 -3.619
H 1.771 -0.436 0.633
C 2.665 1.936 1.120
H 2.973 2.954 1.311
C -0.213 -0.045 1.294
C 0.961 0.262 0.385
H 1.328 -1.416 -4.671
C -2.561 0.131 1.827
C 0.198 -1.077 -1.493
H -1.674 0.846 0.009
H -0.330 1.025 -3.726
C -2.332 -0.513 3.044
C 0.005 -0.690 2.509
C 0.308 -1.523 -2.755

SMILES: C=C[C@H](N/C=C\[C@H]1CO1)c1ccc(C#N)cc1